**Geometry (computed, gas phase, Å, at the energy minimum)**

c1noc(CN[C@@H]2CC[C@H]3SCC[C@H]23)n1, C10H15N3OS:

Rotational constants (GHz): 1.364, 0.262, 0.234

30
c1noc(CN[C@@H]2CC[C@H]3SCC[C@H]23)n1
C 0.1386 -0.1297 -2.0486
H -0.2870 1.6776 -1.2776
C -0.8652 1.5635 1.1531
H -0.0634 -0.9319 1.9034
C 0.0788 1.5643 2.3844
C 1.2397 0.7328 1.8737
C 1.6297 -1.3224 0.6714
H 1.7988 1.3134 1.1367
C -1.2354 -0.3365 -2.6139
C -3.1966 -0.2167 -3.2640
H 2.2285 -0.8153 -0.0867
H -0.7495 2.4872 0.5848
N -2.8086 -1.3562 -3.7541
H -4.1970 0.1444 -3.4271
C 2.4789 -1.5911 1.9245
H 3.5160 -1.8081 1.6827
N 0.1809 0.8341 -0.9707
H 0.5208 -1.0905 -1.7079
H -0.3858 1.0630 3.2343
H -1.9105 1.5002 1.4483
H 1.2651 -2.2641 0.2582
C -0.4599 0.3573 0.2574
H -1.3379 -0.2568 0.0268
C 0.5291 -0.3969 1.1508
N -2.2503 0.4664 -2.5388
H 0.7885 0.1981 -2.8620
H 0.3553 2.5703 2.6918
S 2.4025 -0.0858 2.9881
O -1.4774 -1.4464 -3.3141
H 2.0731 -2.4243 2.4950

c1noc(N[C@@H]2C[C@H]3CCSC[C@@H]3C2)n1, C10H15N3OS:

Rotational constants (GHz): 1.753, 0.221, 0.211

30
c1noc(N[C@@H]2C[C@H]3CCSC[C@@H]3C2)n1
N -0.1624 -3.5220 -0.9677
N 1.2222 -1.6066 -0.6932
S -0.4224 3.8385 1.3539
H -0.6791 -5.3741 -1.9446
N 1.0412 -4.4732 -2.6424
H -2.4369 1.6584 0.9468
H 1.7818 -0.2074 2.0646
H 2.1170 0.3563 0.4328
H -2.3215 3.9503 -0.0129
C -0.8586 -0.5625 0.1571
H 0.4425 -1.9620 1.2030
C 0.3042 1.1937 1.2332
H -0.9126 3.4962 -0.9674
C -0.6250 0.9372 0.0480
O 1.6532 -3.2603 -2.2242
H -2.4857 1.5909 -0.8154
C 1.3176 0.0519 1.1149
H -0.0492 1.1315 -0.8681
H -0.2810 1.0659 2.1499
C 0.8764 -2.7822 -1.2479
H 2.1663 -1.3051 -0.8566
C 0.5311 -1.1309 0.5033
H -1.2696 -1.0260 -0.7369
C -1.8502 1.8309 0.0410
C -1.4482 3.2999 -0.0364
H 1.5365 2.7645 2.0907
C 0.0020 -4.5440 -1.8664
H -1.5457 -0.7640 0.9825
C 0.8858 2.5926 1.2334
H 1.4703 2.7616 0.3251

c1noc(N[C@@H]2C[C@H]3CCSC[C@H]3C2)n1, C10H15N3OS:

Rotational constants (GHz): 1.586, 0.235, 0.224

30
c1noc(N[C@@H]2C[C@H]3CCSC[C@H]3C2)n1
H 3.0779 1.0085 -1.3403
H 0.3422 -0.6827 2.8899
H 1.7532 -1.1973 1.2997
C -0.5999 -0.0795 -0.2195
H 2.4448 -1.3097 -0.9809
H 0.1998 -2.0336 -0.5333
C 1.7031 -0.5453 -0.7442
H 0.2702 1.4046 1.1058
H 1.4072 1.5499 -1.2453
H -3.9840 1.9717 3.1931
H 2.4386 0.4157 1.0973
S 1.9156 0.4711 -3.3177
C 0.1723 -0.0018 -3.3422
H -1.5506 -0.5163 0.0781
H -0.0670 -0.2067 -4.3844
O -1.7275 -0.0720 4.0402
C -0.1009 -1.2269 -2.4815
H 0.4565 -2.0680 -2.8976
C -3.1287 1.3221 3.2685
C 0.2410 0.3182 1.0123
C 2.0469 0.7127 -1.5342
C -1.3905 0.3144 2.8068
N -2.9260 0.6280 4.3476
N -0.2929 -0.2329 2.2541
C 0.2777 -1.0533 -1.0137
N -2.2065 1.1776 2.2648
H -0.4277 0.8539 -3.0297
C 1.6485 -0.2538 0.7576
H -0.8299 0.8105 -0.8049
H -1.1633 -1.4791 -2.5464

c1noc(O[C@@H]2CN[C@H]3CCNCC[C@@H]3C2)n1, C11H18N4O2:

Rotational constants (GHz): 1.580, 0.194, 0.181

35
c1noc(O[C@@H]2CN[C@H]3CCNCC[C@@H]3C2)n1
N -1.8443 -5.5163 -2.2712
H -0.4252 0.2298 1.5260
C 0.0802 1.2380 -0.2722
H 0.9568 1.3873 -0.9115
C 1.6571 0.7096 1.7199
H 0.7838 2.4018 2.7668
H 2.5164 3.8071 1.3208
C -0.4213 -1.6192 -0.5019
H 2.5703 0.5464 1.1424
H -1.1179 2.9962 -0.4605
H 0.2453 4.4210 1.1245
C 0.4578 0.2804 0.8740
H -3.7970 -4.8943 -2.0053
H 0.9445 4.0883 -0.4593
H 0.1525 -0.6015 -2.2862
O -0.0239 -2.9074 -1.0481
H 2.5300 2.2724 2.8709
H -1.8601 0.7010 -0.6141
C -1.0067 -3.6835 -1.4268
C 1.6863 2.1580 2.1901
H -0.9659 2.4099 1.1826
H 0.9273 -1.8164 1.1528
C 0.7326 -1.1241 0.3319
C -2.7511 -4.6664 -1.8921
H 1.7057 0.0484 2.5902
C -0.7183 -0.6424 -1.6263
N -2.2911 -3.4914 -1.3538
H -1.5724 -0.9805 -2.2108
H 1.6290 -1.1007 -0.2945
O -0.6382 -4.8459 -1.9547
N 1.8889 3.0611 1.0623
N -0.9831 0.6939 -1.1236
C -0.4084 2.5846 0.2581
C 0.6741 3.6307 0.4934
H -1.3136 -1.7759 0.1062

c1noc2c1CCN2CS[C@@H]1SC[C@@H]2CCCCCC[C@@H]21, C16H24N2OS2:

Rotational constants (GHz): 0.514, 0.147, 0.126

45
c1noc2c1CCN2CS[C@@H]1SC[C@@H]2CCCCCC[C@@H]21
H 2.5886 2.7076 -1.8869
H -1.3026 -4.9485 4.0787
H 1.4204 3.1063 -0.0407
C -1.2287 -3.4621 1.2675
C -0.4119 3.0728 -1.1409
C -1.2534 -2.8588 3.4238
H 1.2944 3.5803 -4.1639
N -1.1260 -2.3228 2.0400
C 0.5225 2.4869 -0.0701
C -1.9436 -1.1601 1.7503
H 2.9721 0.3065 -2.1183
H 0.3252 2.1832 -3.7804
H 0.8067 -0.7662 1.0291
C -1.0776 -5.5721 0.8644
H -0.0579 0.6421 -2.1127
H 3.0771 2.3261 -3.5137
C 0.8863 0.3758 -1.6358
H -2.3093 -2.8385 3.7158
C 2.0572 0.7237 -2.5475
H -1.1168 2.3119 -1.4852
C 0.9854 1.0033 -0.2441
H -2.9947 -1.4180 1.5804
C -1.0474 -4.6347 1.9180
S 0.3253 1.1861 2.3122
H -1.8723 -0.4917 2.6074
S -1.4088 -0.2691 0.2843
C -0.7671 -4.3313 3.3611
O -1.3838 -3.5982 -0.0382
C 0.2761 0.1627 0.8280
H 2.0384 0.9705 0.0500
H 0.1093 3.5218 1.8294
C 1.0059 2.9202 -3.3444
C 2.2567 2.2136 -2.8034
H -0.9743 -6.6449 0.8782
H 0.8564 -0.7098 -1.5191
H -1.2472 2.5809 1.1906
H -0.6834 -2.2401 4.1122
H -0.5233 4.3269 -2.8568
N -1.2920 -5.0030 -0.3037
C 0.2545 3.7734 -2.3251
H 0.9457 4.5254 -1.9307
H 0.2995 -4.3970 3.5829
H 1.9070 0.2216 -3.5067
H -1.0245 3.8302 -0.6444
C -0.1642 2.6067 1.3084

c1noc2c1CCN2CS[C@@H]1SC[C@@H]2CCCCCC[C@H]21, C16H24N2OS2:

Rotational constants (GHz): 0.359, 0.195, 0.176

45
c1noc2c1CCN2CS[C@@H]1SC[C@@H]2CCCCCC[C@H]21
H 0.9647 1.5184 3.6029
O 2.7442 -0.8010 -1.7385
H -0.0842 -1.5130 -3.9523
H -2.7535 2.0354 0.8202
C -1.7919 0.0871 0.7258
H -0.8021 -3.3976 -1.5512
H 0.9804 -4.0722 -0.0706
C 0.9098 1.7543 1.4932
C 3.7383 -2.5742 -0.9130
H -0.7363 2.7048 0.4836
H 0.0018 0.3037 2.8198
H 1.4314 2.7041 1.6453
C 1.8929 -1.8109 -1.7097
C -1.0413 2.1657 3.1417
C -1.3383 1.0198 -1.5656
C 0.2304 1.3698 2.8097
H -2.3270 1.4603 -1.4259
H 1.1534 3.4281 -0.8226
C 2.4188 -2.9610 -1.2288
N 0.5486 -1.8224 -1.9692
C 1.3034 -3.9620 -1.1072
H 0.0413 -0.0957 -0.3710
C -2.7101 1.1132 1.4072
S -1.6874 -0.4034 -2.6423
H -2.3916 -0.5939 0.1177
C 0.0066 1.9290 0.2776
C -2.3584 1.4404 2.8599
H 1.5231 -4.9523 -1.4994
C 0.1990 -3.2620 -1.9530
H -2.3572 0.5035 3.4266
H 4.5533 -3.1431 -0.4955
H -3.1703 2.0433 3.2737
N 3.9830 -1.3147 -1.2135
H -1.0351 2.4069 4.2059
H 0.2200 -3.6391 -2.9817
C 0.8282 2.3941 -0.9206
H -3.7280 0.7199 1.4084
H 0.6117 -0.0998 -3.1296
H -1.3227 -0.5392 1.4846
H 1.7030 1.7572 -1.0598
S -0.2699 2.2640 -2.3597
C -0.7184 0.6704 -0.1993
H -1.0268 3.1273 2.6208
H 1.6819 1.0172 1.2534
C -0.0189 -0.9807 -2.9978